Conformers, computed (gas phase, atoms numbered as in the SMILES, hydrogens last, ±0.4 kJ/mol)

F[C@@H]1C[C@@H]2CCCC[C@@H]2CCCN1/C=N\c1cc2n[nH]nc2cn1

conformer	shape	ΔE (kJ/mol)
1	C12-N13-C14-N15 172°; C14-N15-C16-C17 128°; C3 on C4 equatorial; C10 on C9 axial	0.00
2	C12-N13-C14-N15 173°; C14-N15-C16-C17 129°; C3 on C4 equatorial; C10 on C9 axial	0.03
3	C12-N13-C14-N15 13°; C14-N15-C16-C17 102°; C3 on C4 axial; C10 on C9 equatorial	8.97
4	C12-N13-C14-N15 -179°; C14-N15-C16-C17 -115°; C3 on C4 equatorial; C10 on C9 axial	10.99

CN(c1cccc(C(F)(F)F)c1)[C@@H]1Cc2ccncc21

conformer	shape	ΔE (kJ/mol)
1	C1-N2-C3-C4 25°; C6-C7-C8-F9 36°; C1-N2-C13-C14 68°	0.00
2	C1-N2-C3-C4 24°; C6-C7-C8-F9 175°; C1-N2-C13-C14 69°	0.17
3	C1-N2-C3-C4 -157°; C6-C7-C8-F9 -150°; C1-N2-C13-C14 69°	0.49
4	C1-N2-C3-C4 -33°; C6-C7-C8-F9 14°; C1-N2-C13-C14 47°	4.27
5	C1-N2-C3-C4 152°; C6-C7-C8-F9 -155°; C1-N2-C13-C14 46°	4.66

c1ccc2c(N[C@@H]3N[C@@H]4CCNC[C@@H]34)nncc2c1

conformer	shape	ΔE (kJ/mol)
1	C4-C5-N6-C7 173°; C5-N6-C7-N8 -73°; N8 on C9 equatorial; C7 on C14 equatorial	0.00
2	C4-C5-N6-C7 -172°; C5-N6-C7-N8 169°; N8 on C9 equatorial; C7 on C14 equatorial	0.55
3	C4-C5-N6-C7 169°; C5-N6-C7-N8 -126°; N8 on C9 equatorial; C7 on C14 equatorial	5.92
4	C4-C5-N6-C7 -172°; C5-N6-C7-N8 169°	16.02